## Conformers, computed (gas phase, atoms numbered as in the SMILES, hydrogens last, from a machine-learned potential, ±0.1 kcal/mol)

### C#CC/C=C/N[C@@H](Br)C=C

{"conformer": "1", "shape": "C2-C3-C4-C5 0°; C4-C5-N6-C7 4°; C5-N6-C7-Br8 69°; N6-C7-C9-C10 11°", "delta_e_kcal_per_mol": 0.00}
{"conformer": "2", "shape": "C2-C3-C4-C5 0°; C4-C5-N6-C7 4°; C5-N6-C7-Br8 68°; N6-C7-C9-C10 129°", "delta_e_kcal_per_mol": 0.40}
{"conformer": "3", "shape": "C2-C3-C4-C5 119°; C4-C5-N6-C7 -151°; C5-N6-C7-Br8 69°; N6-C7-C9-C10 10°", "delta_e_kcal_per_mol": 0.95}
{"conformer": "4", "shape": "C2-C3-C4-C5 -119°; C4-C5-N6-C7 6°; C5-N6-C7-Br8 68°; N6-C7-C9-C10 129°", "delta_e_kcal_per_mol": 1.14}
{"conformer": "5", "shape": "C2-C3-C4-C5 -1°; C4-C5-N6-C7 -9°; C5-N6-C7-Br8 -58°; N6-C7-C9-C10 12°", "delta_e_kcal_per_mol": 2.45}

### FC(F)(F)Oc1cnn[nH]1

{"conformer": "1", "shape": "F1-C2-O5-C6 -180°; C2-O5-C6-C7 0°", "delta_e_kcal_per_mol": 0.00}
{"conformer": "2", "shape": "F1-C2-O5-C6 180°; C2-O5-C6-C7 180°", "delta_e_kcal_per_mol": 1.69}

### C(=C/C1CCCCC1)/c1nn[nH]n1

{"conformer": "1", "shape": "C1-C2-C3-C4 92°; C2-C1-C9-N10 -11°; C2 on C3 equatorial", "delta_e_kcal_per_mol": 0.00}
{"conformer": "2", "shape": "C1-C2-C3-C4 126°; C2-C1-C9-N10 -176°; C2 on C3 equatorial", "delta_e_kcal_per_mol": 0.56}
{"conformer": "3", "shape": "C1-C2-C3-C4 63°; C2-C1-C9-N10 1°; C2 on C3 equatorial", "delta_e_kcal_per_mol": 3.75}
{"conformer": "4", "shape": "C1-C2-C3-C4 64°; C2-C1-C9-N10 -179°; C2 on C3 equatorial", "delta_e_kcal_per_mol": 4.19}

### C(=C\C1CCCCC1)/c1nn[nH]n1

{"conformer": "1", "shape": "C1-C2-C3-C4 119°; C2-C1-C9-N10 0°; C2 on C3 axial", "delta_e_kcal_per_mol": 0.00}
{"conformer": "2", "shape": "C1-C2-C3-C4 -135°; C2-C1-C9-N10 2°; C2 on C3 axial", "delta_e_kcal_per_mol": 0.12}
{"conformer": "3", "shape": "C1-C2-C3-C4 118°; C2-C1-C9-N10 180°; C2 on C3 axial", "delta_e_kcal_per_mol": 0.48}
{"conformer": "4", "shape": "C1-C2-C3-C4 117°; C2-C1-C9-N10 0°", "delta_e_kcal_per_mol": 4.48}
{"conformer": "5", "shape": "C1-C2-C3-C4 121°; C2-C1-C9-N10 179°", "delta_e_kcal_per_mol": 4.91}